Enthalpies of isomers (calculated, gas phase, 298.15 K)

C15H24N2O2S (±1.3 kJ/mol):

isomer,enthalpy above the lowest of these (kJ/mol)
CC(C)(C)/C(=C/c1cc[nH]n1)[C@@H]1CCC[C@H]1S(C)(=O)=O,0.0
CC(C)(C)/C(=C\c1cc[nH]n1)[C@@H]1CCC[C@H]1S(C)(=O)=O,22.1
CC(C)(C)/C(=C\c1cc[nH]n1)[C@@H]1CCC[C@@H]1S(C)(=O)=O,28.0
CC(C)(C)/C(=C/c1cc[nH]n1)[C@@H]1CCC[C@@H]1S(C)(=O)=O,35.6

C5H9NO2Si (±1.7 kJ/mol):

isomer,enthalpy above the lowest of these (kJ/mol)
CC#C[SiH2]OCC(N)=O,0.0
N#CC[C@@H](C[SiH3])C(=O)O,6.4
COC(=O)[C@@H](C#N)C[SiH3],65.7
N#CC[SiH2]OC[C@@H]1CO1,68.4
C#CCCO[SiH2]C(N)=O,74.7
CC(=O)CC(=O)/N=C\[SiH3],109.9
C=C/C=N/OC(=O)C[SiH3],226.1
C=CCC(=O)O/N=C\[SiH3],260.7

C5H4F6O (±0.9 kJ/mol):

isomer,enthalpy above the lowest of these (kJ/mol)
C/C(=C\OC(F)(F)F)C(F)(F)F,0.0
C/C(=C/OC(F)(F)F)C(F)(F)F,16.1

C18H20F3NO2 (±4 kJ/mol):

isomer,enthalpy above the lowest of these (kJ/mol)
C[C@@](c1ccc(CO)cc1)([C@@H]1CCCc2coc(N)c21)C(F)(F)F,0.0
OCCC1(Nc2coc(CCc3ccccc3)c2C(F)(F)F)CC1,108.5

C5H7NO2 (±1.5 kJ/mol):

isomer,enthalpy above the lowest of these (kJ/mol)
CC(=O)[C@@H](O)CC#N,0.0
CC#CNCC(=O)O,114.9

C12H16N4O5S2 (±1.4 kJ/mol):

isomer,enthalpy above the lowest of these (kJ/mol)
CC(C)(C)COC(=O)[C@@H]1[C@@H]([N+](=O)[O-])[C@]1(/C=N\O)Sc1ncsn1,0.0
CC(C)(C)COC(=O)[C@@H]1[C@@H]([N+](=O)[O-])[C@@]1(/C=N\O)Sc1ncsn1,2.8
CC(C)(C)COC(=O)[C@@H]1[C@@H]([N+](=O)[O-])[C@@]1(/C=N/O)Sc1ncsn1,3.1
CC(C)(C)COC(=O)[C@@H]1[C@H]([N+](=O)[O-])[C@@]1(/C=N\O)Sc1ncsn1,12.6